Conformers (calculated, isolated molecules, atoms numbered as in the SMILES, hydrogens last, ±0.4 kJ/mol)

**CNc1c2c(cc3nnoc13)[C@H](/C=N/c1ccccc1)CCC2**

conformer	shape	energy above the lowest (kJ/mol)
1	C1-N2-C3-C4 -158°; C5-C12-C13-N14 121°; C13-N14-C15-C16 -137°	0.00
2	C1-N2-C3-C4 153°; C5-C12-C13-N14 120°; C13-N14-C15-C16 46°	0.51
3	C1-N2-C3-C4 -159°; C5-C12-C13-N14 121°; C13-N14-C15-C16 -47°	0.66
4	C1-N2-C3-C4 -69°; C5-C12-C13-N14 116°; C13-N14-C15-C16 -47°	5.84

**CNc1c[nH]c(C(F)(F)OCC2CCCCCC2)n1**

conformer	shape	energy above the lowest (kJ/mol)
1	C1-N2-C3-C4 -20°; N5-C6-C7-F8 -103°; C6-C7-O10-C11 -58°; C7-O10-C11-C12 160°; O10-C11-C12-C13 166°	0.00
2	C1-N2-C3-C4 19°; N5-C6-C7-F8 18°; C6-C7-O10-C11 -59°; C7-O10-C11-C12 161°; O10-C11-C12-C13 -61°	0.33
3	C1-N2-C3-C4 -19°; N5-C6-C7-F8 -126°; C6-C7-O10-C11 176°; C7-O10-C11-C12 169°; O10-C11-C12-C13 -61°	0.54
4	C1-N2-C3-C4 162°; N5-C6-C7-F8 -109°; C6-C7-O10-C11 -173°; C7-O10-C11-C12 -163°; O10-C11-C12-C13 -57°	4.72
5	C1-N2-C3-C4 20°; N5-C6-C7-F8 -116°; C6-C7-O10-C11 -179°; C7-O10-C11-C12 179°; O10-C11-C12-C13 -68°	6.01

**CNc1c[nH]c(CCl)n1**

conformer	shape	energy above the lowest (kJ/mol)
1	C1-N2-C3-C4 19°; N5-C6-C7-Cl8 -30°	0.00
2	C1-N2-C3-C4 -160°; N5-C6-C7-Cl8 31°	6.54

**CNc1c[nH]c(OC)c1P(C)C**

conformer	shape	energy above the lowest (kJ/mol)
1	C1-N2-C3-C4 -19°; N5-C6-O7-C8 73°; C6-C9-P10-C11 -62°	0.00
2	C1-N2-C3-C4 -10°; N5-C6-O7-C8 -111°; C6-C9-P10-C11 -131°	0.15
3	C1-N2-C3-C4 -22°; N5-C6-O7-C8 -3°; C6-C9-P10-C11 -56°	0.46
4	C1-N2-C3-C4 17°; N5-C6-O7-C8 93°; C6-C9-P10-C11 -14°	1.20

**CNc1c[nH]c2ccccc12**

conformer	shape	energy above the lowest (kJ/mol)
1	C1-N2-C3-C4 -12°	0.00
2	C1-N2-C3-C4 -111°	7.44

**CNc1c[nH]cc1S(=O)(=O)[C@H]1CCS[C@](C)(O)[C@]1(C)CCO**

conformer	shape	energy above the lowest (kJ/mol)
1	C1-N2-C3-C4 -15°; C6-C7-S8-O9 142°; C7-S8-C11-C12 -80°; S14-C15-O17-H38 -142°; C15-C18-C20-C21 -49°; S8 on C11 equatorial; C16 on C15 equatorial; O17 on C15 axial; C19 on C18 axial; C20 on C18 equatorial; hydrogen bond N2-H···O9 2.29 Å; hydrogen bond O17-H···O22 1.82 Å; hydrogen bond O22-H···O10 1.88 Å	0.00
2	C1-N2-C3-C4 -16°; C6-C7-S8-O9 146°; C7-S8-C11-C12 -65°; S14-C15-O17-H38 164°; C15-C18-C20-C21 -65°; S8 on C11 equatorial; C16 on C15 equatorial; O17 on C15 axial; C19 on C18 axial; C20 on C18 equatorial; hydrogen bond N2-H···O9 2.23 Å; hydrogen bond O17-H···O22 1.80 Å	4.84
3	C1-N2-C3-C4 17°; C6-C7-S8-O9 -25°; C7-S8-C11-C12 69°; S14-C15-O17-H38 51°; C15-C18-C20-C21 127°; S8 on C11 equatorial; C16 on C15 equatorial; O17 on C15 axial; C19 on C18 axial; C20 on C18 equatorial; hydrogen bond N2-H···O10 2.19 Å	9.72
4	C1-N2-C3-C4 103°; C6-C7-S8-O9 4°; C7-S8-C11-C12 148°; S14-C15-O17-H38 40°; C15-C18-C20-C21 -59°; S8 on C11 equatorial; C16 on C15 equatorial; O17 on C15 axial; C19 on C18 axial; C20 on C18 equatorial; hydrogen bond O22-H···O17 1.95 Å	14.19
5	C1-N2-C3-C4 16°; C6-C7-S8-O9 -155°; C7-S8-C11-C12 62°; S14-C15-O17-H38 40°; C15-C18-C20-C21 -169°; hydrogen bond N2-H···O9 2.18 Å; hydrogen bond O22-H···O10 1.91 Å	16.06